# Bonds broken and formed, computed (gas phase, 298.15 K, bond dissociation enthalpies in kcal/mol, ±0.5 kcal/mol)

CSCC(N)(O)P(C)C + C (methane) -> CSC (dimethyl sulfide) + CP(C)C(C)(N)O: ΔH 3.9 kcal/mol
  broken: S-C in CSCC(N)(O)P(C)C 72.5, C-H in C (methane) 104.7
  formed: S-C in CSC (dimethyl sulfide) 72.8, C-H in CP(C)C(C)(N)O 100.5